## Torsional profiles (computed, gas phase, the rest relaxed at each angle, atoms numbered as in the SMILES, hydrogens last, ±0.1 kcal/mol)

### CSCC#CCCl

{"c1_s2_c3_c4_angle_degrees": 0, "torsional_energy_kcal_per_mol": 3.2}
{"c1_s2_c3_c4_angle_degrees": 60, "torsional_energy_kcal_per_mol": 0.0}
{"c1_s2_c3_c4_angle_degrees": 120, "torsional_energy_kcal_per_mol": 3.2}
{"c1_s2_c3_c4_angle_degrees": 180, "torsional_energy_kcal_per_mol": 1.5}
{"c1_s2_c3_c4_angle_degrees": 240, "torsional_energy_kcal_per_mol": 3.2}
{"c1_s2_c3_c4_angle_degrees": 300, "torsional_energy_kcal_per_mol": 0.0}

### C[S@@](=O)Cc1ccco1

{"s2_c4_c5_c6_angle_degrees": 0, "torsional_energy_kcal_per_mol": 1.8}
{"s2_c4_c5_c6_angle_degrees": 60, "torsional_energy_kcal_per_mol": 0.2}
{"s2_c4_c5_c6_angle_degrees": 120, "torsional_energy_kcal_per_mol": 0.7}
{"s2_c4_c5_c6_angle_degrees": 180, "torsional_energy_kcal_per_mol": 4.3}
{"s2_c4_c5_c6_angle_degrees": 240, "torsional_energy_kcal_per_mol": 2.0}
{"s2_c4_c5_c6_angle_degrees": 300, "torsional_energy_kcal_per_mol": 1.6}

### C[C@@H](Br)CC#N

{"c1_c2_c4_c5_angle_degrees": 0, "torsional_energy_kcal_per_mol": 4.8}
{"c1_c2_c4_c5_angle_degrees": 60, "torsional_energy_kcal_per_mol": 0.0}
{"c1_c2_c4_c5_angle_degrees": 120, "torsional_energy_kcal_per_mol": 4.3}
{"c1_c2_c4_c5_angle_degrees": 180, "torsional_energy_kcal_per_mol": 1.1}
{"c1_c2_c4_c5_angle_degrees": 240, "torsional_energy_kcal_per_mol": 6.9}
{"c1_c2_c4_c5_angle_degrees": 300, "torsional_energy_kcal_per_mol": 0.8}

### CC#C/C=C/C(C)=O

{"c4_c5_c6_c7_angle_degrees": 0, "torsional_energy_kcal_per_mol": 0.0}
{"c4_c5_c6_c7_angle_degrees": 60, "torsional_energy_kcal_per_mol": 4.0}
{"c4_c5_c6_c7_angle_degrees": 120, "torsional_energy_kcal_per_mol": 3.9}
{"c4_c5_c6_c7_angle_degrees": 180, "torsional_energy_kcal_per_mol": 0.1}
{"c4_c5_c6_c7_angle_degrees": 240, "torsional_energy_kcal_per_mol": 3.9}
{"c4_c5_c6_c7_angle_degrees": 300, "torsional_energy_kcal_per_mol": 4.0}

### CC=C=Cc1ccc(F)cc1

{"c3_c4_c5_c6_angle_degrees": 0, "torsional_energy_kcal_per_mol": 0.0}
{"c3_c4_c5_c6_angle_degrees": 60, "torsional_energy_kcal_per_mol": 3.0}
{"c3_c4_c5_c6_angle_degrees": 120, "torsional_energy_kcal_per_mol": 3.0}
{"c3_c4_c5_c6_angle_degrees": 180, "torsional_energy_kcal_per_mol": 0.0}
{"c3_c4_c5_c6_angle_degrees": 240, "torsional_energy_kcal_per_mol": 3.0}
{"c3_c4_c5_c6_angle_degrees": 300, "torsional_energy_kcal_per_mol": 3.0}